Calculated enthalpies of isomers (isolated molecules, 298.15 K)

**C14H21N3O5 (±0.04 eV)**

{"isomer": "C#CC[C@H](O)[C@@]12N[C@]1(C(=O)NC(=O)OC)CNC[C@@H]2CCO", "delta_h_relative_to_the_lowest_isomer_listed_ev": 3.091}
{"isomer": "C/C=C(\\c1n[nH]c(C(C)(C)C(=O)O)n1)[C@](CO)(OC)C(C)=O", "delta_h_relative_to_the_lowest_isomer_listed_ev": 1.029}
{"isomer": "COC(=O)c1c(N)cncc1CCOC[C@](C)(O)NC(C)=O", "delta_h_relative_to_the_lowest_isomer_listed_ev": 0.000}

**C6H9NO5S (±0.01 eV)**

{"isomer": "COC(=O)/C=N\\OC(=O)C[S@](C)=O", "delta_h_relative_to_the_lowest_isomer_listed_ev": 0.031}
{"isomer": "COC(=O)/C=N/OC(=O)C[S@](C)=O", "delta_h_relative_to_the_lowest_isomer_listed_ev": 0.000}

**C13H15N (±0.01 eV)**

{"isomer": "CC(C)C/C=C\\c1ccc(C#N)cc1", "delta_h_relative_to_the_lowest_isomer_listed_ev": 0.086}
{"isomer": "CC(C)C/C=C/c1ccc(C#N)cc1", "delta_h_relative_to_the_lowest_isomer_listed_ev": 0.000}

**C12H10ClN5O (±0.013 eV)**

{"isomer": "C=Cc1cc(Cl)c(/N=N\\c2cnncn2)c(CO)c1", "delta_h_relative_to_the_lowest_isomer_listed_ev": 0.307}
{"isomer": "C=Cc1cc(Cl)c(/N=N/c2cnncn2)c(CO)c1", "delta_h_relative_to_the_lowest_isomer_listed_ev": 0.000}